Electron affinities of radicals, calculated (isolated molecules, 298.15 K, ±2 kJ/mol)

radical	anion	electron affinity (kJ/mol)
O=C(O)[C]1COC(Cc2ccccc2)C1	O=C(O)[C-]1COC(Cc2ccccc2)C1	174.5
O=C(O)C1[CH]C(=O)N(S)C1	O=C(O)C1[CH-]C(=O)N(S)C1	210.6
O=C(O)[C]1CC(=O)N(S)C1	O=C(O)[C-]1CC(=O)N(S)C1	213.4
O=C(O)C1CC(=O)N([S])C1	O=C(O)C1CC(=O)N([S-])C1	237.4
[O]C(=O)C1COC(Cc2ccccc2)C1	O=C([O-])C1COC(Cc2ccccc2)C1	363.7
[O]C(=O)C1CC(=O)N(S)C1	O=C([O-])C1CC(=O)N(S)C1	384.0
[O]C(=O)CC(O)Cl	O=C([O-])CC(O)Cl	416.9